## Computed bond dissociation enthalpy by substituent (isolated molecules, 298.15 K, from a machine-learned potential, ±0.4 kcal/mol)

substituent: molecule | product | bond dissociation enthalpy (kcal/mol)
- hydroxy: C#CC(C)CCO | C#CC(C)C[CH]O + [H] | 94.3
- methyl: C#CC(C)CCC | C#CC(C)C[CH]C + [H] | 98.8
- carboxy: C#CC(C)CCC(=O)O | C#CC(C)C[CH]C(=O)O + [H] | 94.8
- bromo: C#CC(C)CCBr | C#CC(C)C[CH]Br + [H] | 99.2
- formyl: C#CC(C)CCC=O | C#CC(C)C[CH]C=O + [H] | 91.3
- nitro: C#CC(C)CC[N+](=O)[O-] | C#CC(C)C[CH][N+](=O)[O-] + [H] | 96.8
- phenyl: C#CC(C)CCc1ccccc1 | C#CC(C)C[CH]c1ccccc1 + [H] | 89.2
- trifluoromethyl: C#CC(C)CCC(F)(F)F | C#CC(C)C[CH]C(F)(F)F + [H] | 102.3
- ethynyl: C#CCCC(C)C#C | C#C[CH]CC(C)C#C + [H] | 89.3
- ethyl: C#CC(C)CCCC | C#CC(C)C[CH]CC + [H] | 99.4
- aminomethyl: C#CC(C)CCCN | C#CC(C)C[CH]CN + [H] | 99.4
- methylsulfonyl: C#CC(C)CCS(C)(=O)=O | C#CC(C)C[CH]S(C)(=O)=O + [H] | 99.9
- tert-butyl: C#CC(C)CCC(C)(C)C | C#CC(C)C[CH]C(C)(C)C + [H] | 99.5
- methoxycarbonyl: C#CC(C)CCC(=O)OC | C#CC(C)C[CH]C(=O)OC + [H] | 94.7
- acetamido: C#CC(C)CCNC(C)=O | C#CC(C)C[CH]NC(C)=O + [H] | 94.4
- fluoro: C#CC(C)CCF | C#CC(C)C[CH]F + [H] | 99.9
- cyclopropyl: C#CC(C)CCC1CC1 | C#CC(C)C[CH]C1CC1 + [H] | 97.2
- isopropyl: C#CC(C)CCC(C)C | C#CC(C)C[CH]C(C)C + [H] | 99.1
- H: C#CC(C)CC | C#CC(C)C[CH2] + [H] | 101.6
- dimethylamino: C#CC(C)CCN(C)C | C#CC(C)C[CH]N(C)C + [H] | 91.6
- acetoxy: C#CC(C)CCOC(C)=O | C#CC(C)C[CH]OC(C)=O + [H] | 98.3
- acetyl: C#CC(C)CCC(C)=O | C#CC(C)C[CH]C(C)=O + [H] | 92.6
- cyano: C#CC(C)CCC#N | C#CC(C)C[CH]C#N + [H] | 93.5
- methylthio: C#CC(C)CCSC | C#CC(C)C[CH]SC + [H] | 93.0
- amino: C#CC(C)CCN | C#CC(C)C[CH]N + [H] | 91.7
- carbamoyl: C#CC(C)CCC(N)=O | C#CC(C)C[CH]C(N)=O + [H] | 94.9
- benzyl: C#CC(C)CCCc1ccccc1 | C#CC(C)C[CH]Cc1ccccc1 + [H] | 98.9
- hydroxymethyl: C#CC(C)CCCO | C#CC(C)C[CH]CO + [H] | 99.4
- mercapto: C#CC(C)CCS | C#CC(C)C[CH]S + [H] | 94.1
- chloro: C#CC(C)CCCl | C#CC(C)C[CH]Cl + [H] | 98.0
- vinyl: C#CC(C)CCC=C | C#CC(C)C[CH]C=C + [H] | 85.9
- methoxy: C#CC(C)CCOC | C#CC(C)C[CH]OC + [H] | 95.3